Conformers, calculated (gas phase, atoms numbered as in the SMILES, hydrogens last, from a machine-learned potential, ±0.4 kJ/mol):

F[C@@H]1C=C[C@@H](C2CCC2)C=C1:

conformer	shape	relative energy (kJ/mol)
1	C4-C5-C6-C7 -170°	0.00
2	C4-C5-C6-C7 177°	3.07
3	C4-C5-C6-C7 -50°	5.24

F[C@@H]1C=C[C@H](Cc2ccccc2)C=C1:

conformer	shape	relative energy (kJ/mol)
1	C4-C5-C6-C7 62°; C5-C6-C7-C8 73°	0.00
2	C4-C5-C6-C7 -63°; C5-C6-C7-C8 -89°	3.87

F[C@@H]1C=C[C@@H](c2ccco2)C=C1:

conformer	shape	relative energy (kJ/mol)
1	C4-C5-C6-C7 -117°	0.00
2	C4-C5-C6-C7 63°	2.72

FC[C@@H]1C=C[C@H](Cc2ccccc2)C=C1:

conformer	shape	relative energy (kJ/mol)
1	F1-C2-C3-C4 -172°; C5-C6-C7-C8 -63°; C6-C7-C8-C9 89°	0.00
2	F1-C2-C3-C4 -173°; C5-C6-C7-C8 62°; C6-C7-C8-C9 -102°	5.34
3	F1-C2-C3-C4 -63°; C5-C6-C7-C8 63°; C6-C7-C8-C9 -103°	5.54